## Geometry (calculated, isolated molecules, Å, at the energy minimum)

35
C11H22BrP
H -1.395 -0.725 -1.766
H -1.361 -0.076 2.908
H 1.083 2.570 -0.695
C -0.524 -3.286 1.131
H 1.618 1.815 1.450
H 0.441 0.894 2.334
H 0.028 3.352 2.563
H -1.340 2.535 1.808
Br 2.116 -1.119 1.166
H -0.669 0.403 -3.914
H -0.224 3.475 0.826
C 0.096 1.582 -2.301
C 0.207 0.828 0.168
C 0.419 -0.707 0.201
H -0.916 1.919 -2.056
H -0.590 -1.773 -2.907
C 0.559 1.551 1.478
H 0.995 0.046 -3.502
H -0.519 -3.783 0.163
H -0.874 0.950 0.018
P -1.070 -1.543 0.973
C -0.289 2.800 1.679
H 1.605 -1.052 -1.556
C 0.014 0.272 -3.073
C -1.017 -1.095 2.750
C 0.904 1.538 -1.004
H 0.639 -2.411 -1.076
C 0.616 -1.328 -1.191
H -1.715 -1.762 3.257
H -1.256 -3.794 1.758
H -0.024 -1.226 3.182
C -0.431 -0.924 -2.240
H 0.461 -3.372 1.590
H 1.894 1.103 -1.168
H 0.522 2.344 -2.957

Structure: CC[C@H]1CCCCC[C@]1(Br)P(C)C

35
C11H22BrP
C 0.704 -1.135 2.745
H -1.473 1.726 -1.205
H 3.005 -1.241 -1.786
H 2.515 -0.918 -3.445
C 1.585 -0.103 2.042
H -0.654 1.098 1.121
H 2.586 -0.166 2.471
P 0.644 -0.615 -1.980
C 1.708 -0.345 0.535
H 0.833 -1.042 3.825
H 1.664 -1.426 0.359
H -2.803 2.187 0.826
H 1.075 -2.129 2.476
H -1.218 -0.183 2.914
H 0.547 1.533 -3.177
C -0.785 -1.060 2.423
C -1.850 0.891 -0.614
H -1.277 -1.932 2.858
H -2.191 -1.131 0.814
H -3.858 1.701 -0.499
H 2.835 0.440 -2.348
C -1.117 -0.982 0.934
H 0.315 0.117 -4.223
C 2.427 -0.569 -2.416
H 1.236 0.913 2.239
H 2.686 -0.020 0.188
C 0.649 0.323 -0.360
C -0.741 0.375 0.305
H -2.137 0.099 -1.313
H -0.642 -1.799 0.387
Br 1.242 2.220 -0.570
C 0.060 0.562 -3.260
H -3.485 0.564 0.789
C -3.069 1.358 0.170
H -1.018 0.690 -3.225

Structure: CC[C@H]1CCCCC[C@@]1(Br)P(C)C

21
C6H10N2O3
H 0.325 1.535 1.565
O -1.149 0.822 -3.765
C -0.851 0.351 0.225
N -1.446 1.663 -2.933
N 1.258 -0.296 1.273
C -1.265 1.377 -0.515
C 2.516 -2.378 1.221
H -2.429 0.166 -1.861
C -2.161 1.203 -1.695
O -1.195 2.856 -3.007
H 2.029 0.090 0.761
C 0.048 0.493 1.416
H -1.157 -0.661 -0.016
H 2.843 -2.873 2.132
H -3.047 1.832 -1.631
H -0.462 0.136 2.309
H 2.307 -3.147 0.481
C 1.237 -1.636 1.514
H -0.960 2.392 -0.285
O 0.247 -2.194 1.955
H 3.312 -1.732 0.856

Structure: CC(=O)NC/C=C/C[N+](=O)[O-]

21
C6H10N2O3
H 1.171 0.502 -0.543
C -0.123 -1.760 -0.822
O 1.434 2.804 3.056
H -1.549 1.954 1.603
O 0.343 -1.728 0.306
H 0.106 0.817 2.961
C -0.805 1.284 -0.228
N -0.192 -0.650 -1.599
H 0.926 0.160 1.516
H 0.459 1.281 -1.943
H -1.699 1.620 -0.741
C -0.651 -3.031 -1.435
H 0.123 -3.792 -1.375
H -0.607 -0.714 -2.509
C -0.732 1.461 1.092
C 0.243 0.640 -1.089
N 1.429 2.127 2.041
H -0.961 -2.910 -2.470
O 2.166 2.290 1.081
H -1.498 -3.372 -0.844
C 0.417 1.019 1.943

Structure: CC(=O)NC/C=C\C[N+](=O)[O-]

26
C9H10BN3O3
C 0.839 -1.021 -0.538
H 0.554 -4.434 1.243
H 2.844 -0.955 0.201
H 0.430 1.559 -2.465
H -2.658 2.736 1.281
C 1.928 -1.527 0.168
C -1.108 1.291 -1.003
B 0.190 2.533 1.029
O 1.471 2.168 0.807
C -0.444 -2.960 0.044
H -1.373 -3.510 -0.005
N -2.419 1.105 -1.304
H -0.449 0.032 -2.581
C 1.822 -2.752 0.807
H 1.552 1.497 0.114
O -0.128 3.382 2.046
N -3.145 1.691 -0.388
C -0.030 0.760 -1.887
H 0.645 3.637 2.554
C 0.634 -3.478 0.746
H 2.670 -3.142 1.352
O 1.051 0.195 -1.146
N -2.301 2.236 0.484
H -1.217 -1.338 -1.123
C -0.357 -1.727 -0.601
C -1.000 2.023 0.164

Structure: OB(O)c1[nH]nnc1COc1ccccc1

19
C8H8N2O
H 2.975 1.285 -0.595
C -1.390 -1.540 0.219
C -2.502 -1.133 -0.502
C 2.025 1.211 1.302
H -1.108 1.530 -2.091
C 2.179 0.733 -0.101
H -3.436 -1.669 -0.414
H -3.257 0.307 -1.909
C -1.204 0.667 -1.447
O 1.043 0.987 -0.923
C -2.400 -0.023 -1.339
H -1.452 -2.397 0.875
N 1.922 0.352 2.270
H 2.441 -0.327 -0.115
H 1.914 2.246 1.575
C -0.088 0.252 -0.720
C -0.179 -0.855 0.119
N 1.853 -0.422 3.102
H 0.664 -1.204 0.693

Structure: [N-]=[N+]=CCOc1ccccc1